Bond lengths and angles (calculated, gas phase, atoms numbered as in the SMILES, hydrogens last):

O=C/C=C\P:

bond,length (Å)
O1=C2,1.217
C2-C3,1.464
C3=C4,1.346
C4-P5,1.812
C2-H6,1.101
C3-H7,1.082
C4-H8,1.083
P5-H9,1.404
P5-H10,1.413

angle,value (degrees)
O1-C2-C3,123.0
C2-C3-C4,121.7
C3-C4-P5,126.4

O=[N+]([O-])/C=C/P:

bond,length (Å)
O1=N2,1.221
N2-O3,1.225
N2-C4,1.459
C4=C5,1.328
C5-P6,1.812
C4-H7,1.077
C5-H8,1.084
P6-H9,1.411
P6-H10,1.410

angle,value (degrees)
O1-N2-O3,125.3
O1-N2-C4,119.1
O3-N2-C4,115.6
N2-C4-C5,120.5
C4-C5-P6,124.6

O=[N+]([O-])c1ccc(/C=C\P)cc1:

bond,length (Å)
O1=N2,1.222
N2-O3,1.222
N2-C4,1.467
C4:C5,1.386
C5:C6,1.387
C6:C7,1.399
C7-C8,1.467
C8=C9,1.343
C9-P10,1.817
C7:C11,1.400
C11:C12,1.386
C12:C4,1.387
C5-H13,1.078
C6-H14,1.081
C8-H15,1.085
C9-H16,1.084
P10-H17,1.411
P10-H18,1.411
C11-H19,1.082
C12-H20,1.078

angle,value (degrees)
O1-N2-O3,124.8
O1-N2-C4,117.6
O3-N2-C4,117.6
N2-C4-C5,118.9
N2-C4-C12,118.9
C5-C4-C12,122.2
C4-C5-C6,118.6
C5-C6-C7,121.0
C6-C7-C8,122.5
C6-C7-C11,118.6
C8-C7-C11,118.9
C7-C8-C9,127.4
C8-C9-P10,129.6
C7-C11-C12,121.2

OC/C=C/P:

bond,length (Å)
O1-C2,1.422
C2-C3,1.496
C3=C4,1.336
C4-P5,1.816
O1-H6,0.959
C2-H7,1.089
C2-H8,1.094
C3-H9,1.085
C4-H10,1.087
P5-H11,1.413
P5-H12,1.411

angle,value (degrees)
O1-C2-C3,111.9
C2-C3-C4,123.5
C3-C4-P5,125.6

OC/C=C\P:

bond,length (Å)
O1-C2,1.422
C2-C3,1.496
C3=C4,1.339
C4-P5,1.826
O1-H6,0.959
C2-H7,1.089
C2-H8,1.092
C3-H9,1.085
C4-H10,1.083
P5-H11,1.413
P5-H12,1.412

angle,value (degrees)
O1-C2-C3,111.2
C2-C3-C4,126.4
C3-C4-P5,123.6

P/C=C/[C@H]1CO1:

bond,length (Å)
P1-C2,1.818
C2=C3,1.336
C3-C4,1.480
C4-C5,1.469
C5-O6,1.427
O6-C4,1.424
P1-H7,1.414
P1-H8,1.414
C2-H9,1.084
C3-H10,1.085
C4-H11,1.084
C5-H12,1.082
C5-H13,1.082

angle,value (degrees)
P1-C2-C3,119.9
C2-C3-C4,123.6
C3-C4-C5,121.1
C3-C4-O6,116.8
C5-C4-O6,59.1
C4-C5-O6,58.9
C5-O6-C4,62.0